Conformers, computed (isolated molecules, atoms numbered as in the SMILES, hydrogens last, ±0.4 kJ/mol):

**CSc1cccc(/C=C\CBr)c1**

conformer: shape | energy above the lowest (kJ/mol)
1: C1-S2-C3-C4 -180°; C6-C7-C8-C9 140°; C8-C9-C10-Br11 106° | 0.0
2: C1-S2-C3-C4 1°; C6-C7-C8-C9 39°; C8-C9-C10-Br11 -105° | 4.5
3: C1-S2-C3-C4 66°; C6-C7-C8-C9 -141°; C8-C9-C10-Br11 -106° | 9.9

**C=C/C=C(/CC(=O)O)C(=O)F**

1: C1-C2-C3-C4 -180°; C3-C4-C5-C6 -116°; C4-C5-C6-O7 6°; C5-C6-O8-H18 -180°; C3-C4-C9-O10 11° | 0.0
2: C1-C2-C3-C4 -180°; C3-C4-C5-C6 112°; C4-C5-C6-O7 -12°; C5-C6-O8-H18 179°; C3-C4-C9-O10 173° | 1.4
3: C1-C2-C3-C4 180°; C3-C4-C5-C6 -117°; C4-C5-C6-O7 -162°; C5-C6-O8-H18 179°; C3-C4-C9-O10 4° | 3.8
4: C1-C2-C3-C4 180°; C3-C4-C5-C6 118°; C4-C5-C6-O7 159°; C5-C6-O8-H18 -180°; C3-C4-C9-O10 176° | 5.4